Computed forces (±0.009 eV/Å), one bond to hydrogen stretched or pressed. Atoms in the order of the SMILES, hydrogens last

molecule	bond	relaxed length (Å)	length (Å)	force on H, away from its neighbour (eV/Å)	energy above the relaxed shape (eV)
CC(=O)C/C=C\C=N\C#N	C7–H18	1.089	1.415	-4.448	0.987
O=C(CS)OCBr	S4–H10	1.338	1.740	-3.926	1.120
CO/C=C/OCC1CCC1	C9–H21	1.088	1.415	-4.423	0.979
CC(=O)CC1=CCC[C@H]1c1ccncc1	C7–H23	1.090	1.003	3.695	0.148